Bond lengths and angles of C#CCC/C(=N\O)c1ccco1, calculated (isolated molecules, atoms numbered as in the SMILES, hydrogens last)

| bond | length (Å) |
| --- | --- |
| C1#C2 | 1.205 |
| C2-C3 | 1.460 |
| C3-C4 | 1.537 |
| C4-C5 | 1.500 |
| C5=N6 | 1.285 |
| N6-O7 | 1.401 |
| C5-C8 | 1.457 |
| C8:C9 | 1.362 |
| C9:C10 | 1.426 |
| C10:C11 | 1.356 |
| C11:O12 | 1.358 |
| O12:C8 | 1.365 |
| C1-H13 | 1.061 |
| C3-H14 | 1.091 |
| C3-H15 | 1.090 |
| C4-H16 | 1.087 |
| C4-H17 | 1.087 |
| O7-H18 | 0.959 |
| C9-H19 | 1.075 |
| C10-H20 | 1.075 |
| C11-H21 | 1.074 |

| angle | value (degrees) |
| --- | --- |
| C1-C2-C3 | 178.5 |
| C2-C3-C4 | 111.6 |
| C3-C4-C5 | 110.5 |
| C4-C5-N6 | 124.7 |
| C4-C5-C8 | 119.8 |
| N6-C5-C8 | 115.5 |
| C5-N6-O7 | 111.2 |
| C5-C8-C9 | 133.7 |
| C5-C8-O12 | 116.2 |
| C9-C8-O12 | 110.1 |
| C8-C9-C10 | 106.3 |
| C9-C10-C11 | 106.2 |
| C10-C11-O12 | 110.6 |
| C11-O12-C8 | 106.8 |